Bonds broken and formed (calculated, isolated molecules, 298.15 K, bond dissociation enthalpies in kJ/mol, ±1.8 kJ/mol):

C=CCN1CC1N + [H][H] (hydrogen) → C=C (ethylene) + CN1CC1N: ΔH -25 kJ/mol
  broken: C-C in C=CCN1CC1N 402, H-H in [H][H] (hydrogen) 435
  formed: C-H in C=C (ethylene) 462, C-H in CN1CC1N 400